## Geometry (calculated, gas phase, Å, at the energy minimum)

30
C10H13N3O4
C 0.6265 -1.4400 0.6134
C -0.1664 -0.2314 0.0842
C -0.0718 2.9595 1.9012
N -0.7740 4.1094 2.1690
H 2.3688 -0.3078 1.4256
H 0.3011 -1.5894 1.6512
C 0.0492 0.0670 -1.3912
C 2.0998 -1.0761 0.6888
N 1.0980 2.8771 2.4767
H -0.8226 -3.9535 -1.0733
H -1.9572 -0.4436 -1.9135
O 0.2600 0.8802 0.9113
C -0.9506 -0.6843 -2.2669
C -0.7704 -2.1968 -2.2939
O -1.6903 1.9415 0.5008
H 1.3109 -2.7851 -0.7158
C -0.6115 1.8833 1.0219
H -0.8817 -0.3015 -3.2858
H 1.0768 -0.1713 -1.6775
C 0.0473 4.7267 2.9480
H -1.5808 -2.6366 -2.8802
O 1.1859 4.0690 3.1867
H -1.5957 -2.5817 -0.3228
H -1.2296 -0.3792 0.2704
N 0.4807 -2.6484 -0.1539
H 0.1599 -2.4460 -2.8133
H -0.0716 5.6865 3.4193
H -0.0939 1.1372 -1.5393
O 2.9358 -1.5881 -0.0170
C -0.7326 -2.8766 -0.9241
SMILES: O=C[C@@H]1NCCCC[C@@H]1OC(=O)c1ncon1

15
C5H7FO2
C -1.5798 0.7943 0.0134
C 1.2082 -0.7455 -0.3820
H -2.6398 0.8100 0.2158
C 0.0758 -0.3059 -1.2994
O 2.3389 -0.6936 -0.8060
C 0.8571 -1.2776 0.9764
H 0.1863 -2.1306 0.8715
H 0.3226 0.6639 -1.7268
H 1.7654 -1.5714 1.4917
H 0.3236 -0.5227 1.5525
O -1.2127 -0.2959 -0.6966
H 0.0125 -1.0354 -2.1051
F 0.4857 1.8939 0.3574
H -1.2918 2.6167 1.0418
C -0.8520 1.7998 0.4953
SMILES: CC(=O)CO/C=C\F

15
C4H7F2NS
H -2.2101 1.2616 -0.9129
F 1.6882 1.2387 1.3716
C 0.4133 0.0488 -0.7472
H 1.2958 -0.3793 2.4596
C -2.2673 0.1758 -0.9271
C 1.5828 -0.8135 -0.4534
F -0.2994 0.7652 2.1034
H -3.1677 -0.1290 -1.4541
N 0.5365 -0.6210 0.5494
H -2.2863 -0.2141 0.0875
H 2.5284 -0.3136 -0.2973
H 1.6194 -1.8096 -0.8675
S -0.8687 -0.5264 -1.8208
H 0.5924 1.1161 -0.7506
C 0.8427 0.2003 1.6594
SMILES: CS[C@@H]1C[N@@]1C(F)F